## Isomers (calculated, gas phase, 298.15 K, machine-learned potential, ±0.9 kJ/mol)

### C9H10ClN

isomer: relative enthalpy (kJ/mol)
ClC[N@]1C[C@H]1c1ccccc1: 0
ClC[N@]1C[C@@H]1c1ccccc1: 22

### C12H14O2

CC[C@H]1C[C@@H](c2ccccc2)C(=O)O1: 0
CC[C@H]1C[C@H](c2ccccc2)C(=O)O1: 2